Bonds broken and formed (calculated, gas phase, 298.15 K, bond dissociation enthalpies in kcal/mol, ±0.6 kcal/mol)

COC(=O)C(=O)C1(C#N)SC1(O)P(C)C + [H][H] (hydrogen) → CP(C)C1(O)SC1(C#N)C=O + COC=O (methyl formate); broken C-C in COC(=O)C(=O)C1(C#N)SC1(O)P(C)C 80.7, H-H in [H][H] (hydrogen) 104.1; formed C-H in CP(C)C1(O)SC1(C#N)C=O 92.9, C-H in COC=O (methyl formate) 99.4; ΔH 184.8 - 192.3 = -7.5 kcal/mol